Bond strengths (calculated, isolated molecules, 298.15 K, some bonds left out, from a machine-learned potential, ±0.5 kcal/mol)

C=CC(O)C(=O)OCC(=O)O

| bond | radicals formed | bond dissociation enthalpy (kcal/mol) |
| --- | --- | --- |
| C-H | C=C[C](O)C(=O)OCC(=O)O + hydrogen atom, [H] | 73.5 |
| C-C | C=C[CH]O + O=[C]OCC(=O)O | 75.8 |
| C-O | C=C[CH]C(=O)OCC(=O)O + hydroxyl radical, [OH] | 78.3 |
| C-O | C=CC(O)C([O])=O + [CH2]C(=O)O | 85.6 |
| C-C | vinyl radical, [CH]=C + O=C(O)COC(=O)[CH]O | 85.7 |
| C-C | [CH2]OC(=O)C(O)C=C + O=[C]O | 90.0 |
| C-H | C=CC(O)C(=O)O[CH]C(=O)O + hydrogen atom, [H] | 96.1 |
| C-O | C=CC(O)C(=O)OC[C]=O + hydroxyl radical, [OH] | 109.5 |
| O-H | C=CC([O])C(=O)OCC(=O)O + hydrogen atom, [H] | 110.6 |
| C-H | C=[C]C(O)C(=O)OCC(=O)O + hydrogen atom, [H] | 111.0 |
| O-H | C=CC(O)C(=O)OCC([O])=O + hydrogen atom, [H] | 111.9 |
| C-H | [CH]=CC(O)C(=O)OCC(=O)O + hydrogen atom, [H] | 112.1 |

C=C(C)CN=CB(O)O

| bond | radicals formed | bond dissociation enthalpy (kcal/mol) |
| --- | --- | --- |
| C-N | [CH2]C(=C)C + [N]=CB(O)O | 59.8 |
| C-H | C=C(C)[CH]N=CB(O)O + hydrogen atom, [H] | 74.6 |
| C-C | C=[C]C + [CH2]N=CB(O)O | 83.8 |
| C-H | [CH2]C(=C)CN=CB(O)O + hydrogen atom, [H] | 89.2 |
| C-H | C=C(C)CN=[C]B(O)O + hydrogen atom, [H] | 93.8 |
| C-C | C=[C]CN=CB(O)O + methyl radical, [CH3] | 101.3 |
| C-B | [CH]=NCC(=C)C + O[B]O | 103.7 |
| C-H | [CH]=C(C)CN=CB(O)O + hydrogen atom, [H] | 112.2 |
| O-H | C=C(C)CN=CB([O])O + hydrogen atom, [H] | 116.2 |
| B-O | C=C(C)CN=C[B]O + hydroxyl radical, [OH] | 152.5 |

C=Cc1cccc(C(=O)NCN(C)C)c1

| bond | radicals formed | bond dissociation enthalpy (kcal/mol) |
| --- | --- | --- |
| C-N | [CH2]NC(=O)c1cccc(C=C)c1 + C[N]C | 75.4 |
| C-N | C=Cc1cccc(C(=O)NC[N]C)c1 + methyl radical, [CH3] | 79.5 |
| C-N | C=Cc1cccc(C([NH])=O)c1 + [CH2]N(C)C | 88.9 |
| C-H | [CH2]N(C)CNC(=O)c1cccc(C=C)c1 + hydrogen atom, [H] | 91.8 |
| C-H | C=Cc1cccc(C(=O)N[CH]N(C)C)c1 + hydrogen atom, [H] | 92.5 |
| C-N | C=Cc1cccc([C]=O)c1 + CN(C)C[NH] | 96.8 |
| C-C | C=Cc1c[c]ccc1 + CN(C)CN[C]=O | 100.5 |
| C-H | C=[C]c1cccc(C(=O)NCN(C)C)c1 + hydrogen atom, [H] | 103.5 |
| N-H | C=Cc1cccc(C(=O)[N]CN(C)C)c1 + hydrogen atom, [H] | 106.0 |
| C-H | C=Cc1[c]c(C(=O)NCN(C)C)ccc1 + hydrogen atom, [H] | 110.1 |
| C-H | C=Cc1cc[c]c(C(=O)NCN(C)C)c1 + hydrogen atom, [H] | 110.9 |
| C-H | [CH]=Cc1cccc(C(=O)NCN(C)C)c1 + hydrogen atom, [H] | 110.9 |
| C-H | C=Cc1[c]ccc(C(=O)NCN(C)C)c1 + hydrogen atom, [H] | 112.4 |
| C-H | C=Cc1c[c]cc(C(=O)NCN(C)C)c1 + hydrogen atom, [H] | 112.8 |
| C-C | vinyl radical, [CH]=C + CN(C)CNC(=O)c1c[c]ccc1 | 116.0 |

CCNS(=O)(=O)c1cccc(C(F)(F)F)c1

| bond | radicals formed | bond dissociation enthalpy (kcal/mol) |
| --- | --- | --- |
| N-S | CC[NH] + O=[S](=O)c1cccc(C(F)(F)F)c1 | 75.2 |
| C-S | CCN[S](=O)=O + FC(F)(F)c1c[c]ccc1 | 84.1 |
| C-C | methyl radical, [CH3] + [CH2]NS(=O)(=O)c1cccc(C(F)(F)F)c1 | 85.9 |
| C-N | ethyl radical, [CH2]C + [NH]S(=O)(=O)c1cccc(C(F)(F)F)c1 | 90.0 |
| C-H | C[CH]NS(=O)(=O)c1cccc(C(F)(F)F)c1 + hydrogen atom, [H] | 94.5 |
| N-H | CC[N]S(=O)(=O)c1cccc(C(F)(F)F)c1 + hydrogen atom, [H] | 101.1 |
| C-H | [CH2]CNS(=O)(=O)c1cccc(C(F)(F)F)c1 + hydrogen atom, [H] | 102.3 |
| C-C | CCNS(=O)(=O)c1c[c]ccc1 + F[C](F)F | 109.7 |
| C-H | CCNS(=O)(=O)c1c[c]cc(C(F)(F)F)c1 + hydrogen atom, [H] | 113.8 |
| C-H | CCNS(=O)(=O)c1cc[c]c(C(F)(F)F)c1 + hydrogen atom, [H] | 114.6 |
| C-H | CCNS(=O)(=O)c1[c]ccc(C(F)(F)F)c1 + hydrogen atom, [H] | 114.8 |
| C-H | CCNS(=O)(=O)c1[c]c(C(F)(F)F)ccc1 + hydrogen atom, [H] | 115.5 |
| C-F | CCNS(=O)(=O)c1cccc([C](F)F)c1 + fluorine atom, [F] | 118.7 |

CCC(=O)N(C)COC

| bond | radicals formed | bond dissociation enthalpy (kcal/mol) |
| --- | --- | --- |
| C-O | [CH2]N(C)C(=O)CC + methoxy radical, C[O] | 81.1 |
| C-O | CCC(=O)N(C)C[O] + methyl radical, [CH3] | 84.2 |
| C-C | ethyl radical, [CH2]C + COCN(C)[C]=O | 84.8 |
| C-C | methyl radical, [CH3] + [CH2]C(=O)N(C)COC | 86.7 |
| C-N | CCC(=O)[N]COC + methyl radical, [CH3] | 90.0 |
| C-N | CCC(=O)[N]C + [CH2]OC | 90.1 |
| C-N | CC[C]=O + C[N]COC | 91.5 |
| C-H | [CH2]N(COC)C(=O)CC + hydrogen atom, [H] | 93.1 |
| C-H | C[CH]C(=O)N(C)COC + hydrogen atom, [H] | 94.0 |
| C-H | CCC(=O)N(C)[CH]OC + hydrogen atom, [H] | 96.3 |
| C-H | [CH2]OCN(C)C(=O)CC + hydrogen atom, [H] | 96.4 |
| C-H | [CH2]CC(=O)N(C)COC + hydrogen atom, [H] | 101.7 |

NCN1CC([N+](=O)[O-])CC1=O

| bond | radicals formed | bond dissociation enthalpy (kcal/mol) |
| --- | --- | --- |
| C-N | NCN1C[CH]CC1=O + O=[N+][O-] | 58.4 |
| C-N | amino radical, [NH2] + [CH2]N1CC([N+](=O)[O-])CC1=O | 82.2 |
| C-H | NCN1[CH]C([N+](=O)[O-])CC1=O + hydrogen atom, [H] | 90.0 |
| C-N | [CH2]N + O=C1CC([N+](=O)[O-])C[N]1 | 91.0 |
| C-H | N[CH]N1CC([N+](=O)[O-])CC1=O + hydrogen atom, [H] | 92.8 |
| C-H | NCN1C[C]([N+](=O)[O-])CC1=O + hydrogen atom, [H] | 93.8 |
| C-H | NCN1CC([N+](=O)[O-])[CH]C1=O + hydrogen atom, [H] | 96.8 |
| N-H | [NH]CN1CC([N+](=O)[O-])CC1=O + hydrogen atom, [H] | 101.2 |

CC(C#N)CC#N

| bond | radicals formed | bond dissociation enthalpy (kcal/mol) |
| --- | --- | --- |
| C-C | C[CH]C#N + [CH2]C#N | 72.8 |
| C-C | methyl radical, [CH3] + N#C[CH]CC#N | 84.5 |
| C-H | C[C](C#N)CC#N + hydrogen atom, [H] | 91.5 |
| C-H | CC(C#N)[CH]C#N + hydrogen atom, [H] | 94.9 |
| C-H | [CH2]C(C#N)CC#N + hydrogen atom, [H] | 103.5 |
| C-C | C[CH]CC#N + [C]#N | 118.0 |
| C-C | [CH2]C(C)C#N + [C]#N | 120.1 |

NCNc1cccc(Cc2ccccc2)c1

| bond | radicals formed | bond dissociation enthalpy (kcal/mol) |
| --- | --- | --- |
| C-N | [CH2]N + [NH]c1cccc(Cc2ccccc2)c1 | 69.5 |
| C-N | amino radical, [NH2] + [CH2]Nc1cccc(Cc2ccccc2)c1 | 80.6 |
| C-H | NCNc1cccc([CH]c2ccccc2)c1 + hydrogen atom, [H] | 83.9 |
| N-H | NC[N]c1cccc(Cc2ccccc2)c1 + hydrogen atom, [H] | 89.2 |
| C-C | NCNc1c[c]ccc1 + benzyl radical, [CH2]c1ccccc1 | 91.0 |
| C-C | [CH2]c1cccc(NCN)c1 + phenyl radical, [c]1ccccc1 | 91.1 |
| C-H | N[CH]Nc1cccc(Cc2ccccc2)c1 + hydrogen atom, [H] | 91.3 |
| C-N | [NH]CN + [c]1cccc(Cc2ccccc2)c1 | 100.9 |
| N-H | [NH]CNc1cccc(Cc2ccccc2)c1 + hydrogen atom, [H] | 101.8 |
| C-H | NCNc1[c]c(Cc2ccccc2)ccc1 + hydrogen atom, [H] | 111.7 |
| C-H | NCNc1c[c]cc(Cc2ccccc2)c1 + hydrogen atom, [H] | 112.3 |
| C-H | NCNc1cccc(Cc2c[c]ccc2)c1 + hydrogen atom, [H] | 112.5 |
| C-H | NCNc1cccc(Cc2[c]cccc2)c1 + hydrogen atom, [H] | 112.5 |
| C-H | NCNc1cccc(Cc2cc[c]cc2)c1 + hydrogen atom, [H] | 112.9 |
| C-H | NCNc1[c]ccc(Cc2ccccc2)c1 + hydrogen atom, [H] | 113.0 |
| C-H | NCNc1cc[c]c(Cc2ccccc2)c1 + hydrogen atom, [H] | 113.7 |